# Calculated conformers of CC(C)/C=C/C=C/C=C\CN (isolated molecules, atoms numbered as in the SMILES, hydrogens last, machine-learned potential, ±0.4 kJ/mol)

conformer  shape                                                                                             relative energy (kJ/mol)
1          C1-C2-C4-C5 -3°; C4-C5-C6-C7 179°; C6-C7-C8-C9 179°; C8-C9-C10-N11 111°; C9-C10-N11-H27 -54°      0.0
2          C1-C2-C4-C5 121°; C4-C5-C6-C7 179°; C6-C7-C8-C9 179°; C8-C9-C10-N11 126°; C9-C10-N11-H27 174°     6.0
3          C1-C2-C4-C5 -121°; C4-C5-C6-C7 178°; C6-C7-C8-C9 -35°; C8-C9-C10-N11 -145°; C9-C10-N11-H27 -178°  10.3
4          C1-C2-C4-C5 124°; C4-C5-C6-C7 -178°; C6-C7-C8-C9 36°; C8-C9-C10-N11 144°; C9-C10-N11-H27 -65°     11.5
5          C1-C2-C4-C5 -122°; C4-C5-C6-C7 -179°; C6-C7-C8-C9 -179°; C8-C9-C10-N11 0°; C9-C10-N11-H27 -60°    12.4